Ladder of single atoms of Mg and O, Mg9O8, computed:

Start (Å):
Mg 0.03 0.02 0.03
Mg -0.00 1.97 0.07
Mg -0.06 3.96 -0.01
Mg -0.01 6.03 0.08
Mg 0.01 7.96 -0.10
Mg -0.11 9.86 0.01
Mg -0.07 11.92 -0.09
O 4.21 0.01 0.02
O 4.14 1.94 0.09
O 4.11 3.94 0.06
O 4.17 5.96 0.04
O 4.30 7.99 -0.05
O 4.20 9.95 0.05
O 4.06 11.96 -0.04
Mg 2.04 2.24 -0.04
O 2.20 6.18 0.02
Mg 2.06 10.18 -0.08

Relaxed: Mg5O5 and Mg4O3
Energy released: 4501 kJ/mol, ±2%

Heated to 2200 K, 1.5 ps at each temperature: Mg7O8 and 2 Mg


Snake of single atoms of Cl, Na and O, Na4Cl4O4:

Start (Å):
O (0.00, -0.03, -0.13); Na (1.24, 1.89, -0.03); Cl (3.02, 2.96, -0.02); O (4.47, 1.73, 0.09); Na (5.79, -0.33, 0.02); Cl (7.05, -2.12, -0.03); O (9.08, -2.87, 0.08); Na (10.47, -1.34, -0.02); Cl (11.72, 0.64, -0.02); O (12.85, 2.34, 0.15); Na (14.98, 2.79, 0.11); Cl (16.40, 0.91, -0.04)

Relaxed: Na4Cl4O4
Energy released: 7.4 eV, ±2%

Relaxed positions (Å):
O (5.08, -1.76, 1.08); Na (4.97, 0.64, 1.28); Cl (5.04, 3.26, 0.37); O (6.00, 2.56, 1.58); Na (7.71, 2.16, 0.22); Cl (6.88, -0.43, -0.18); O (8.19, -2.84, -0.83); Na (9.52, -0.73, -0.62); Cl (9.82, 2.06, -1.89); O (9.83, 1.60, -0.25); Na (12.03, 1.26, -0.21); Cl (12.03, -1.21, -0.38)

Heated to 2200 K, 1.5 ps at each temperature: Na4Cl4O2 and 2 O


Stick-man of single atoms of Br and K, K8Br10:

Start (Å):
K (1.47, 2.49, -0.04); K (-1.48, 2.46, -0.02); K (-2.95, 0.04, 0.00); Br (-1.40, -2.51, -0.06); Br (1.40, -2.48, 0.04); K (-0.09, -5.99, 0.03); K (-0.04, -8.84, 0.10); K (-0.01, -11.89, 0.06); Br (-6.91, -4.18, 0.00); Br (-4.30, -4.76, 0.01); Br (4.24, -5.20, 0.02); Br (6.93, -4.75, 0.07); Br (-4.89, -19.64, -0.03); K (-3.55, -17.62, 0.06); Br (-2.12, -15.27, -0.04); Br (2.14, -15.18, 0.04); K (3.53, -17.41, -0.05); Br (4.87, -19.76, -0.09)

Relaxed: K8Br10
Energy released: 24.5 eV, ±2%


Tree of single atoms of Si, Si12:

Start (Å):
Si 0.05 -0.06 -0.08
Si -0.06 2.28 -0.00
Si -0.10 4.45 -0.05
Si 0.03 6.60 0.14
Si -0.02 8.75 -0.09
Si 0.02 10.86 -0.05
Si -4.65 4.66 0.00
Si -2.35 3.91 0.01
Si 2.39 3.94 -0.10
Si 4.72 4.71 -0.09
Si -3.06 8.47 0.05
Si 3.16 8.62 -0.03

Relaxed: Si12
Energy released: 16.4 eV, ±2%

Relaxed positions (Å):
Si (0.68, 1.17, 0.09); Si (-0.40, 3.16, 0.03); Si (1.26, 5.23, -0.57); Si (-0.18, 6.52, 0.76); Si (-1.24, 8.24, -0.59); Si (-0.58, 10.35, -0.32); Si (-2.57, 6.25, -0.52); Si (-0.93, 4.85, -1.44); Si (2.03, 2.98, 0.07); Si (3.44, 4.76, -0.19); Si (-1.72, 4.84, 1.24); Si (0.33, 8.81, 1.15)

Heated to 2200 K, 1.5 ps at each temperature: 2 Si6